Electron affinities of radicals, computed (isolated molecules, 298.15 K, from a machine-learned potential, ±0.5 kcal/mol)

radical: anion; electron affinity (kcal/mol)
N#C[CH]Cc1cccs1: N#C[CH-]Cc1cccs1; 39.5
N#Cc1ccc(C[CH]C(=O)O)cc1: N#Cc1ccc(C[CH-]C(=O)O)cc1; 52.8
N#Cc1ccc(CCC([O])=O)cc1: N#Cc1ccc(CCC(=O)[O-])cc1; 89.0
N#Cc1ccc(CCC[O])cc1: N#Cc1ccc(CCC[O-])cc1; 56.6
N#Cc1ccc(CC[NH])cc1: N#Cc1ccc(CC[NH-])cc1; 30.3
[NH]C(=O)CCCCO: [NH-]C(=O)CCCCO; 76.2
NC(=O)[CH]CCCO: NC(=O)[CH-]CCCO; 43.6